Bond dissociation enthalpies (computed, isolated molecules, 298.15 K, ±1.9 kJ/mol):

O=Cc1cc(Cl)no1

bond: radicals formed, bond dissociation enthalpy (kJ/mol)
C-C: [CH]=O + Clc1c[c]on1, 425
C-Cl: O=Cc1c[c]no1 + [Cl], 410
C-H: O=[C]c1cc(Cl)no1 + [H], 388
C-H: O=Cc1[c]c(Cl)no1 + [H], 518

O=Cc1cc(F)no1

C-C: [CH]=O + Fc1c[c]on1, 426
C-F: O=Cc1c[c]no1 + [F], 533
C-H: O=[C]c1cc(F)no1 + [H], 388
C-H: O=Cc1[c]c(F)no1 + [H], 519

O=Cc1cc(O)no1

C-C: [CH]=O + Oc1c[c]on1, 426
C-O: O=Cc1c[c]no1 + [OH], 494
C-H: O=[C]c1cc(O)no1 + [H], 387
C-H: O=Cc1[c]c(O)no1 + [H], 517
O-H: [O]c1cc(C=O)on1 + [H], 399